## Geometry and vibrations of CC(=O)c1nccc(S(C)(=O)=O)n1, C7H8N2O3S, calculated (gas phase, Å, at the energy minimum)

Frequencies (harmonic, cm-1): 24, 31, 104, 112, 138, 146, 190, 218, 270, 276, 300, 351, 391, 401, 491, 504, 533, 542, 612, 666, 694, 783, 803, 827, 871, 975, 979, 990, 1007, 1012, 1047, 1113, 1157, 1180, 1208, 1235, 1309, 1353, 1380, 1392, 1424, 1451, 1460, 1465, 1468, 1476, 1599, 1603, 1778, 3058, 3067, 3130, 3172, 3174, 3190, 3192, 3230
Zero-point energy: 95.1 kcal/mol
Entropy at 298.15 K (vibrations below 60 cm^-1 counted as 60): 467.0 J/(mol K)
Rotational constants (GHz): 1.459, 0.453, 0.374

21
C7H8N2O3S
H 2.923 0.672 1.274
H -1.123 0.669 -3.118
N -1.586 0.541 -1.114
S 2.558 -0.992 -0.344
N 0.116 -0.208 0.371
H -3.562 1.643 0.379
C -3.485 0.726 0.960
H 1.270 -0.102 -2.785
C -0.739 0.413 -2.139
C -2.046 0.436 1.273
H -4.035 0.815 1.890
H 2.155 -0.797 1.960
C -1.112 0.240 0.094
C 0.568 -0.017 -1.971
O 3.440 -0.361 -1.280
O 2.440 -2.417 -0.315
H -3.901 -0.069 0.342
O -1.610 0.366 2.397
C 0.926 -0.331 -0.667
C 2.909 -0.414 1.280
H 3.894 -0.812 1.512